Reaction energies (calculated, gas phase, 298.15 K, ±0.03 eV)

reaction                                                            type                                                 heat of reaction (eV)
CSCCCCNC(C)=O + ClCl -> CC(=O)NCCCCSCCl + Cl                        chlorination of a saturated carbon                   -1.226
CSCCCCNC(C)=O + ClCl -> CSCCCCNC(=O)CCl + Cl                        chlorination of a saturated carbon                   -1.184
CSCCCCNC(C)=O + C -> CCCSC + CCNC(C)=O                              exchange of groups with methane                      0.156
CSCCCCNC(C)=O + OO -> CC(=O)NCCCCS(C)=O + O                         oxidation of the sulfur atom with hydrogen peroxide  -2.378
CSCCCCOC(C)=O + OO -> CC(=O)OCCCCS(C)=O + O                         oxidation of the sulfur atom with hydrogen peroxide  -2.274
CSCCCCOC(C)=O + C -> CCCCSC + COC(C)=O                              exchange of groups with methane                      0.239
CSCCCCOC(C)=O + O -> CC(=O)O + CSCCCCO                              hydrolysis of the C(=O)-O bond                       0.197
CSCCCCOC(C)=O + C -> CCCCOC(C)=O + CSC                              exchange of groups with methane                      0.144
CSCCCCS + OO -> CS(=O)CCCCS + O                                     oxidation of the sulfur atom with hydrogen peroxide  -2.277
CSCCCCS + C -> CCCSC + CCS                                          exchange of groups with methane                      0.137
CSCCCCS + ClCl -> CSCCCC(S)Cl + Cl                                  chlorination of a saturated carbon                   -1.224
CSCCCCS + ClCl -> CSC(Cl)CCCS + Cl                                  chlorination of a saturated carbon                   -1.321
CSCCCCS(C)(=O)=O + ClCl -> CSCCC(Cl)CS(C)(=O)=O + Cl                chlorination of a saturated carbon                   -1.310
CSCCCCS(C)(=O)=O + ClCl -> CSCCCC(Cl)S(C)(=O)=O + Cl                chlorination of a saturated carbon                   -1.114
CSCCCCS(C)(=O)=O + C -> CCCSC + CCS(C)(=O)=O                        exchange of groups with methane                      0.163
CSCCCCS(C)(=O)=O + OO -> CS(=O)CCCCS(C)(=O)=O + O                   oxidation of the sulfur atom with hydrogen peroxide  -2.278
CSCCCCSC + ClCl -> CSCCCC(Cl)SC + Cl                                chlorination of a saturated carbon                   -1.275
CSCCCCSC + ClCl -> CSCCCCSCCl + Cl                                  chlorination of a saturated carbon                   -1.180
CSCCCCSC + C -> CCCCSC + CSC                                        exchange of groups with methane                      0.190
CSCCCCSC + C -> CCCSC + CCSC                                        exchange of groups with methane                      0.173
ClCCCCCc1ccccc1 + ClCl -> ClCCCC(Cl)Cc1ccccc1 + Cl                  chlorination of a saturated carbon                   -1.387
ClCCCCCc1ccccc1 + ClCl -> ClCCCCCc1ccccc1Cl + Cl                    chlorination of the aromatic ring                    -1.307
ClCCCCCc1ccccc1 + O[N+](=O)[O-] -> O=[N+]([O-])c1ccccc1CCCCCCl + O  nitration of the aromatic ring with nitric acid      -1.236
ClCCCCCc1ccccc1 -> C=CCCCc1ccccc1 + Cl                              loss of hydrogen chloride                            0.621